Acidities, computed (isolated molecules, 298.15 K, ±0.5 kcal/mol)

**C=CC(CC[N+](=O)[O-])CS(C)(=O)=O**

ion formed: atom, deprotonation enthalpy (kcal/mol)
C=CC(C[CH-][N+](=O)[O-])CS(C)(=O)=O: C, 344.7
C=CC(CC[N+](=O)[O-])CS([CH2-])(=O)=O: C, 357.3
C=CC([CH-]S(C)(=O)=O)CC[N+](=O)[O-]: C, 357.6

**C=CCC(CCC(C)=O)C(C)C**

C=CCC(C[CH-]C(C)=O)C(C)C: C, 361.9
C=CCC(CCC([CH2-])=O)C(C)C: C, 363.1

**C=CCC(Cl)CC[N+](=O)[O-]**

C=CCC(Cl)C[CH-][N+](=O)[O-]: C, 347.4

**C=CCCC(CC#N)OC**

C=CCCC([CH-]C#N)OC: C, 365.0

**C=CCCC(CC)CCN**

C=CCCC(CC)CC[NH-]: N, 391.6

**C=CCCC(CC=O)C1CC1**

C=CCCC([CH-]C=O)C1CC1: C, 359.9

**C=CCCC(CN)CC(N)=O**

C=CCCC(CN)CC([NH-])=O: N, 356.8
C=CCCC([CH-]C(N)=O)CN: C, 372.0

**C=CCCC(N)CC=C**

C=CCCC([NH-])CC=C: N, 387.6

**CC(=O)C(CCO)CC1CC1**

[CH2-]C(=O)C(CCO)CC1CC1: C, 352.7
CC(=O)[C-](CCO)CC1CC1: C, 355.1